## Calculated tautomeric equilibria (gas phase, 298.15 K, ±2 kJ/mol)

tautomer A	tautomer B	ΔH (A to B) (kJ/mol)	ΔG (A to B) (kJ/mol)
CC(C)COCOC=C(N)O	CC(C)COCOCC(N)=O	-101	-104
CC(C)COCOCC(=N)O	CC(C)COCOCC(N)=O	-56	-58
CC(C)COCOC=CO	CC(C)COCOCC=O	-21	-23
CCOCOCC=C(O)O	CCOCOCCC(=O)O	-87	-93
COC(=O)COCOCC=C(O)O	COC(=O)COCOCCC(=O)O	-93	-91
COC(O)=COCOCC=C(O)O	COC(=O)COCOCCC(=O)O	-204	-196
COC(O)=COCOCCC(=O)O	COC(=O)COCOCCC(=O)O	-128	-118